Calculated acidities (isolated molecules, 298.15 K, from a machine-learned potential, ±3 kJ/mol)

**O=C(CC(=O)C1Cc2ccccc2CN1)NC(F)F**

ion formed,atom,deprotonation enthalpy (kJ/mol)
O=C([CH-]C(=O)C1Cc2ccccc2CN1)NC(F)F,C,1357
O=C(CC(=O)C1Cc2ccccc2CN1)[N-]C(F)F,N,1399
O=C(CC(=O)[C-]1Cc2ccccc2CN1)NC(F)F,C,1411

**CCOC(=O)CCl**

ion formed,atom,deprotonation enthalpy (kJ/mol)
CCOC(=O)[CH-]Cl,C,1513

**CC(=O)C1C(F)CCN1CC(=O)c1ccc2cccnc2n1**

ion formed,atom,deprotonation enthalpy (kJ/mol)
CC(=O)C1C(F)CCN1[CH-]C(=O)c1ccc2cccnc2n1,C,1436
CC(=O)[C-]1C(F)CCN1CC(=O)c1ccc2cccnc2n1,C,1461
[CH2-]C(=O)C1C(F)CCN1CC(=O)c1ccc2cccnc2n1,C,1476

**NCCOC(=O)C(O)C(N)=O**

ion formed,atom,deprotonation enthalpy (kJ/mol)
[NH-]C(=O)C(O)C(=O)OCCN,N,1451
NCCOC(=O)[C-](O)C(N)=O,C,1457
NCCOC(=O)C([O-])C(N)=O,O,1474